One bond to hydrogen stretched or pressed, computed positions (Å) and forces (eV/Å, ±0.009). Atoms in the order of the SMILES, hydrogens last

molecule	bond	relaxed length (Å)	length (Å)	force on H, away from its neighbour (eV/Å)	energy above the relaxed shape (eV)
CC/C=C\CCO	C6–H18	1.087	0.956	6.453	0.371

**CC/C=C\CCO**

19
positions, forces
C 1.105 -1.392 -1.801 0.015 -0.004 -0.013
C -0.136 -1.410 -0.912 -0.008 0.011 -0.004
C 0.210 -1.198 0.530 -0.018 0.000 0.006
C -0.253 -0.246 1.349 -0.030 -0.024 -0.028
C -1.190 0.868 0.995 0.083 -0.083 0.041
C -0.431 2.183 0.855 3.861 -4.546 1.497
O 0.525 2.128 -0.190 0.067 -0.050 -0.024
H 0.852 -1.632 -2.832 -0.001 0.004 0.009
H 1.841 -2.119 -1.457 -0.010 0.005 -0.003
H 1.575 -0.409 -1.792 -0.002 0.000 0.006
H -0.629 -2.381 -1.012 0.004 0.001 -0.005
H -0.843 -0.657 -1.256 0.008 -0.015 0.004
H 0.914 -1.914 0.944 0.005 0.002 0.003
H 0.115 -0.242 2.370 0.010 0.012 0.016
H -1.714 0.666 0.062 -0.003 0.006 -0.001
H -1.941 0.979 1.779 -0.015 0.007 0.010
H 0.050 2.438 1.804 0.068 -0.083 0.053
H -1.032 2.891 0.628 -4.063 4.767 -1.554
H 1.066 1.350 -0.033 0.027 -0.012 -0.013